# Computed enthalpies of isomers (isolated molecules, 298.15 K, from a machine-learned potential, ±0.019 eV)

## C7H6N2O4

isomer	ΔH relative to the lowest isomer listed (eV)
CC(=O)Oc1ncc(C(=O)O)cn1	0.000
CC(=O)Oc1cnc(C(=O)O)nc1	0.404
COC(=O)c1ncc(C(=O)O)cn1	0.492

## C14H24N2O3Si

isomer	ΔH relative to the lowest isomer listed (eV)
COC(=O)C#C[C@H]1CCN[C@H]2CN[C@](O)([Si](C)(C)C)[C@H]12	0.083
COC(=O)C#C[C@H]1CCN[C@@H]2CN[C@](O)([Si](C)(C)C)[C@H]12	0.069
COC(=O)C#C[C@H]1CCN[C@H]2CN[C@@](O)([Si](C)(C)C)[C@H]12	0.000
COC(=O)C#C[C@H]1CCN[C@H]2CN[C@](O)([Si](C)(C)C)[C@@H]12	0.062